Deprotonation enthalpies (calculated, gas phase, 298.15 K, ±0.5 kcal/mol)

**COC1CCCNC1**

{"ion_formed": "COC1CCC[N-]C1", "atom": "N", "deprotonation_enthalpy_kcal_per_mol": 387.8}

**CC(=O)N1CCCNC1**

{"ion_formed": "[CH2-]C(=O)N1CCCNC1", "atom": "C", "deprotonation_enthalpy_kcal_per_mol": 373.7}
{"ion_formed": "CC(=O)N1CCC[N-]C1", "atom": "N", "deprotonation_enthalpy_kcal_per_mol": 376.4}

**C#CCC(=C)C=C**

{"ion_formed": "[C-]#CCC(=C)C=C", "atom": "C", "deprotonation_enthalpy_kcal_per_mol": 377.5}